## Conformers (calculated, gas phase, atoms numbered as in the SMILES, hydrogens last, ±0.1 kcal/mol)

### COC(=O)C[C@H](C)CN

conformer: shape, energy above the lowest (kcal/mol)
- 1: C1-O2-C3-O4 -2°; O2-C3-C5-C6 -151°; C3-C5-C6-C7 -161°; C5-C6-C8-N9 -50°; C6-C8-N9-H21 -180°, 0.00
- 2: C1-O2-C3-O4 0°; O2-C3-C5-C6 83°; C3-C5-C6-C7 175°; C5-C6-C8-N9 54°; C6-C8-N9-H21 -82°, 0.31
- 3: C1-O2-C3-O4 -1°; O2-C3-C5-C6 -94°; C3-C5-C6-C7 70°; C5-C6-C8-N9 -52°; C6-C8-N9-H21 82°, 0.43
- 4: C1-O2-C3-O4 1°; O2-C3-C5-C6 -169°; C3-C5-C6-C7 -167°; C5-C6-C8-N9 62°; C6-C8-N9-H21 76°, 0.73
- 5: C1-O2-C3-O4 -1°; O2-C3-C5-C6 163°; C3-C5-C6-C7 -68°; C5-C6-C8-N9 62°; C6-C8-N9-H21 74°, 1.17

### Nc1ccc(CC=C=CC(=O)O)cc1

- 1: H15-N1-C2-C3 27°; C4-C5-C6-C7 -53°; C5-C6-C7-C8 110°; C8-C9-C10-O11 5°; C9-C10-O12-H23 -180°, 0.00
- 2: H15-N1-C2-C3 -27°; C4-C5-C6-C7 -56°; C5-C6-C7-C8 113°; C8-C9-C10-O11 -178°; C9-C10-O12-H23 -179°, 0.05
- 3: H15-N1-C2-C3 26°; C4-C5-C6-C7 -99°; C5-C6-C7-C8 -121°; C8-C9-C10-O11 1°; C9-C10-O12-H23 180°, 1.17
- 4: H15-N1-C2-C3 27°; C4-C5-C6-C7 -81°; C5-C6-C7-C8 118°; C8-C9-C10-O11 -1°; C9-C10-O12-H23 180°, 1.20

### C=Cc1cccc2cc(C(=O)OC)[nH]c12

- 1: C1-C2-C3-C4 -154°; C8-C9-C10-O11 -179°; C9-C10-O12-C13 -179°, 0.00
- 2: C1-C2-C3-C4 28°; C8-C9-C10-O11 -179°; C9-C10-O12-C13 -179°, 0.53
- 3: C1-C2-C3-C4 155°; C8-C9-C10-O11 -1°; C9-C10-O12-C13 180°, 1.12
- 4: C1-C2-C3-C4 30°; C8-C9-C10-O11 -1°; C9-C10-O12-C13 180°, 1.73

### CS[C@H]1CCO[C@@H]1S(C)(=O)=O

- 1: C1-S2-C3-C4 167°; O6-C7-S8-C9 55°, 0.00
- 2: C1-S2-C3-C4 76°; O6-C7-S8-C9 53°, 1.50
- 3: C1-S2-C3-C4 -55°; O6-C7-S8-C9 56°, 1.75
- 4: C1-S2-C3-C4 67°; O6-C7-S8-C9 58°, 2.14

### O=Cc1ccc(/C(C[C@H]2CCC[C@@H]3C[C@H]23)=N/O)cc1

- 1: O1-C2-C3-C4 -180°; C5-C6-C7-C8 160°; C6-C7-C8-C9 -68°; C7-C8-C9-C10 172°; C7-N16-O17-H36 177°, 0.00
- 2: O1-C2-C3-C4 -1°; C5-C6-C7-C8 -28°; C6-C7-C8-C9 -66°; C7-C8-C9-C10 174°; C7-N16-O17-H36 177°, 0.02
- 3: O1-C2-C3-C4 -180°; C5-C6-C7-C8 10°; C6-C7-C8-C9 74°; C7-C8-C9-C10 61°; C7-N16-O17-H36 -178°, 0.18
- 4: O1-C2-C3-C4 179°; C5-C6-C7-C8 -31°; C6-C7-C8-C9 -97°; C7-C8-C9-C10 59°; C7-N16-O17-H36 177°, 0.61
- 5: O1-C2-C3-C4 180°; C5-C6-C7-C8 -178°; C6-C7-C8-C9 -101°; C7-C8-C9-C10 62°; C7-N16-O17-H36 179°, 0.86

### O=Cc1ccc(/C(C[C@H]2CCC[C@@H]3C[C@H]23)=N\O)cc1

- 1: O1-C2-C3-C4 -1°; C5-C6-C7-C8 121°; C6-C7-C8-C9 -59°; C7-C8-C9-C10 173°; C7-N16-O17-H36 -178°, 0.00
- 2: O1-C2-C3-C4 -179°; C5-C6-C7-C8 50°; C6-C7-C8-C9 61°; C7-C8-C9-C10 57°; C7-N16-O17-H36 177°, 1.18
- 3: O1-C2-C3-C4 1°; C5-C6-C7-C8 -61°; C6-C7-C8-C9 -70°; C7-C8-C9-C10 -57°; C7-N16-O17-H36 -177°, 1.26
- 4: O1-C2-C3-C4 0°; C5-C6-C7-C8 126°; C6-C7-C8-C9 -62°; C7-C8-C9-C10 169°; C7-N16-O17-H36 -177°, 1.47